**Conformers of C#CC[C@H]1C[C@H]1C(F)F (computed, gas phase, atoms numbered as in the SMILES, hydrogens last, machine-learned potential, ±0.4 kJ/mol)**

conformer,shape,ΔE (kJ/mol)
1,C2-C3-C4-C5 -149°; C5-C6-C7-F8 21°,0.00
2,C2-C3-C4-C5 -15°; C5-C6-C7-F8 -93°,0.69
3,C2-C3-C4-C5 85°; C5-C6-C7-F8 -94°,1.25
4,C2-C3-C4-C5 -151°; C5-C6-C7-F8 -80°,3.09

17
C#CC[C@H]1C[C@H]1C(F)F conformer 1, 0.00 kJ/mol
C 2.39 1.20 -1.58
C 1.38 1.33 -0.93
C 0.16 1.44 -0.13
C 0.11 0.38 0.96
C -1.21 -0.16 1.42
C -0.26 -1.04 0.66
C -0.59 -1.51 -0.72
F -1.53 -0.72 -1.32
F -1.12 -2.77 -0.66
H 3.27 1.11 -2.16
H 0.13 2.43 0.34
H -0.70 1.37 -0.78
H 0.87 0.49 1.71
H -2.09 0.17 0.89
H -1.35 -0.36 2.47
H 0.27 -1.80 1.21
H 0.27 -1.55 -1.39

17
C#CC[C@H]1C[C@H]1C(F)F conformer 2, 0.69 kJ/mol
C 1.40 -2.36 -0.07
C 1.35 -1.24 0.37
C 1.30 0.12 0.90
C 0.48 1.11 0.08
C 0.04 0.83 -1.32
C -0.98 0.93 -0.21
C -1.71 -0.28 0.23
F -2.89 -0.38 -0.44
F -2.03 -0.17 1.56
H 1.45 -3.35 -0.45
H 0.93 0.09 1.93
H 2.33 0.49 0.95
H 0.76 2.13 0.29
H 0.24 -0.16 -1.70
H 0.07 1.62 -2.05
H -1.59 1.82 -0.17
H -1.16 -1.21 0.10

17
C#CC[C@H]1C[C@H]1C(F)F conformer 3, 1.25 kJ/mol
C -0.00 2.38 -2.60
C 0.34 1.50 -1.85
C 0.73 0.45 -0.92
C 0.07 0.62 0.43
C -1.30 0.09 0.68
C -0.12 -0.54 1.37
C 0.30 -1.91 0.98
F -0.28 -2.82 1.81
F 1.65 -2.06 1.12
H -0.30 3.15 -3.28
H 0.47 -0.52 -1.36
H 1.82 0.45 -0.81
H 0.31 1.56 0.91
H -1.76 -0.49 -0.12
H -1.99 0.67 1.27
H 0.02 -0.34 2.42
H 0.04 -2.18 -0.04

17
C#CC[C@H]1C[C@H]1C(F)F conformer 4, 3.09 kJ/mol
C 1.07 0.79 -2.85
C 0.44 0.08 -2.11
C -0.32 -0.76 -1.19
C -1.02 0.04 -0.10
C -1.28 -0.59 1.23
C -0.30 0.54 1.12
C 1.15 0.26 1.34
F 1.41 0.21 2.68
F 1.91 1.27 0.84
H 1.63 1.42 -3.50
H -1.07 -1.32 -1.75
H 0.34 -1.51 -0.75
H -1.77 0.71 -0.48
H -0.87 -1.58 1.39
H -2.22 -0.40 1.73
H -0.60 1.50 1.50
H 1.50 -0.67 0.90